Geometry (computed, isolated molecules, Å, at the energy minimum)

25
C11H9N3O2
H -2.655 -0.071 1.629
N -0.141 -0.569 -3.076
C 1.001 -0.952 2.951
N -0.897 1.665 -3.383
H 3.952 -0.045 2.306
C 0.562 0.609 0.685
C -1.915 0.082 0.846
H -2.197 2.404 -1.947
H -1.112 -1.257 2.955
C -0.521 -0.023 1.303
C -1.588 0.420 -1.451
H 1.190 -1.551 3.830
C -0.829 -0.650 -1.954
C -0.201 0.595 -3.734
C -1.602 1.552 -2.247
C 2.068 -0.330 2.311
H 0.409 1.237 -0.180
H 2.676 0.963 0.706
H -0.246 -2.404 -1.789
H 0.374 0.657 -4.647
O 3.307 -0.520 2.835
C 1.846 0.461 1.186
C -0.279 -0.782 2.453
N -2.399 0.316 -0.313
O -0.803 -1.806 -1.275
SMILES: Oc1ccc(/C=N\c2cncnc2O)cc1